Conformers of CC(C)C[P@](C)N1CC[C@]2(O)CCOC[C@@H]2C[C@@H]1S (calculated, gas phase, atoms numbered as in the SMILES, hydrogens last, machine-learned potential, ±0.004 eV)

conformer,shape,ΔE (eV)
1,C1-C2-C4-P5 57°; C2-C4-P5-C6 -103°; C4-P5-N7-C8 46°; C9-C10-O11-H36 -168°; C17-C18-S19-H47 167°; hydrogen bond O11-H···O14 2.04 Å,0.000
2,C1-C2-C4-P5 62°; C2-C4-P5-C6 -106°; C4-P5-N7-C8 36°; C9-C10-O11-H36 64°; C17-C18-S19-H47 -44°,0.020
3,C1-C2-C4-P5 60°; C2-C4-P5-C6 175°; C4-P5-N7-C8 -162°; C9-C10-O11-H36 66°; C17-C18-S19-H47 -39°,0.059
4,C1-C2-C4-P5 70°; C2-C4-P5-C6 -171°; C4-P5-N7-C8 65°; C9-C10-O11-H36 -61°; C17-C18-S19-H47 72°; C9 on C10 equatorial; O11 on C10 axial; C17 on C16 axial,0.071
5,C1-C2-C4-P5 -76°; C2-C4-P5-C6 -175°; C4-P5-N7-C8 -138°; C9-C10-O11-H36 62°; C17-C18-S19-H47 171°; C9 on C10 equatorial; O11 on C10 axial; C17 on C16 axial,0.239